Calculated vibrations (isolated molecules, harmonic)

O=C(O)c1ccc(O)nn1, C5H4N2O3

Harmonic vibrations (cm^-1): 95, 110, 194, 285, 362, 407, 408, 508, 533, 580, 619, 664, 715, 734, 776, 813, 867, 877, 1016, 1055, 1109, 1149, 1209, 1238, 1284, 1338, 1404, 1455, 1498, 1627, 1638, 1837, 3220, 3232, 3633, 3766
Zero-point energy: 60.4 kcal/mol
Entropy at 298.15 K (vibrations below 60 cm^-1 counted as 60): 367.2 J/(mol K)
Rotational constants (GHz): 3.923, 0.856, 0.703

CSc1ccc([C@@H]2CO2)o1, C7H8O2S

Harmonic vibrations (cm^-1): 44, 48, 110, 133, 159, 170, 257, 322, 401, 428, 535, 642, 668, 693, 722, 814, 870, 871, 893, 952, 970, 977, 996, 1024, 1035, 1099, 1146, 1158, 1173, 1221, 1234, 1272, 1351, 1361, 1446, 1475, 1492, 1524, 1552, 1644, 3053, 3115, 3149, 3150, 3155, 3216, 3265, 3276
Zero-point energy: 86.1 kcal/mol
Entropy at 298.15 K (vibrations below 60 cm^-1 counted as 60): 417.2 J/(mol K)
Rotational constants (GHz): 3.192, 0.578, 0.530

CC(C)(C)N1CC[C@@H](S(C)(=O)=O)CC1=O, C10H19NO3S

Harmonic vibrations (cm^-1): 36, 41, 66, 115, 120, 155, 181, 199, 216, 236, 242, 255, 280, 306, 318, 354, 366, 373, 393, 435, 446, 456, 478, 508, 527, 549, 619, 653, 682, 772, 795, 823, 897, 936, 941, 944, 949, 966, 970, 979, 1018, 1040, 1059, 1067, 1108, 1146, 1177, 1189, 1198, 1231, 1250, 1267, 1282, 1287, 1304, 1327, 1353, 1356, 1368, 1376, 1397, 1401, 1402, 1429, 1460, 1463, 1466, 1478, 1480, 1499, 1501, 1504, 1506, 1520, 1533, 1538, 1713, 2995, 3034, 3040, 3045, 3048, 3055, 3062, 3062, 3103, 3109, 3119, 3122, 3126, 3127, 3138, 3155, 3166, 3177, 3178
Zero-point energy: 183.2 kcal/mol
Entropy at 298.15 K (vibrations below 60 cm^-1 counted as 60): 526.5 J/(mol K)
Rotational constants (GHz): 1.286, 0.279, 0.256